# Electron affinities of radicals, computed (isolated molecules, 298.15 K, machine-learned potential, ±0.5 kcal/mol)

radical: anion; electron affinity (kcal/mol)
- O=CC1CCCC([S])O1: O=CC1CCCC([S-])O1; 60.6
- [O]C1CCCC(F)O1: [O-]C1CCCC(F)O1; 60.9
- [O]C(=O)C1CCCCO1: O=C([O-])C1CCCCO1; 82.5